**Conformers of C[C@@H]1CCCNCNC1 (calculated, gas phase, atoms numbered as in the SMILES, hydrogens last, ±0.1 kcal/mol)**

| conformer | shape | energy above the lowest (kcal/mol) |
| --- | --- | --- |
| 1 | differs in other angles | 0.00 |
| 2 | differs in other angles | 1.36 |
| 3 | differs in other angles | 2.30 |
| 4 | differs in other angles | 3.44 |